Calculated bond dissociation enthalpy by substituent (isolated molecules, 298.15 K, ±0.02 eV):

substituent	molecule	product	bond dissociation enthalpy (eV)
ethynyl	C#CCOC(=O)C(O)C(=O)OC	C#CCOC(=O)C([O])C(=O)OC + [H]	4.825
acetamido	COC(=O)C(O)C(=O)OCNC(C)=O	COC(=O)C([O])C(=O)OCNC(C)=O + [H]	4.891
cyclopropyl	COC(=O)C(O)C(=O)OCC1CC1	COC(=O)C([O])C(=O)OCC1CC1 + [H]	4.832
formyl	COC(=O)C(O)C(=O)OCC=O	COC(=O)C([O])C(=O)OCC=O + [H]	4.873
bromo	COC(=O)C(O)C(=O)OCBr	COC(=O)C([O])C(=O)OCBr + [H]	4.820
H	COC(=O)C(O)C(=O)OC	COC(=O)C([O])C(=O)OC + [H]	4.818
acetoxy	COC(=O)C(O)C(=O)OCOC(C)=O	COC(=O)C([O])C(=O)OCOC(C)=O + [H]	4.882
benzyl	COC(=O)C(O)C(=O)OCCc1ccccc1	COC(=O)C([O])C(=O)OCCc1ccccc1 + [H]	4.878
nitro	COC(=O)C(O)C(=O)OC[N+](=O)[O-]	COC(=O)C([O])C(=O)OC[N+](=O)[O-] + [H]	4.915
fluoro	COC(=O)C(O)C(=O)OCF	COC(=O)C([O])C(=O)OCF + [H]	4.831
trifluoromethyl	COC(=O)C(O)C(=O)OCC(F)(F)F	COC(=O)C([O])C(=O)OCC(F)(F)F + [H]	4.840
cyano	COC(=O)C(O)C(=O)OCC#N	COC(=O)C([O])C(=O)OCC#N + [H]	4.852
dimethylamino	COC(=O)C(O)C(=O)OCN(C)C	COC(=O)C([O])C(=O)OCN(C)C + [H]	4.849
amino	COC(=O)C(O)C(=O)OCN	COC(=O)C([O])C(=O)OCN + [H]	4.813
tert-butyl	COC(=O)C(O)C(=O)OCC(C)(C)C	COC(=O)C([O])C(=O)OCC(C)(C)C + [H]	4.855
hydroxymethyl	COC(=O)C(O)C(=O)OCCO	COC(=O)C([O])C(=O)OCCO + [H]	4.853
methylthio	COC(=O)C(O)C(=O)OCSC	COC(=O)C([O])C(=O)OCSC + [H]	4.832
methoxycarbonyl	COC(=O)COC(=O)C(O)C(=O)OC	COC(=O)COC(=O)C([O])C(=O)OC + [H]	4.879
vinyl	C=CCOC(=O)C(O)C(=O)OC	C=CCOC(=O)C([O])C(=O)OC + [H]	4.823
hydroxy	COC(=O)C(O)C(=O)OCO	COC(=O)C([O])C(=O)OCO + [H]	4.833
aminomethyl	COC(=O)C(O)C(=O)OCCN	COC(=O)C([O])C(=O)OCCN + [H]	4.789
phenyl	COC(=O)C(O)C(=O)OCc1ccccc1	COC(=O)C([O])C(=O)OCc1ccccc1 + [H]	4.864
chloro	COC(=O)C(O)C(=O)OCCl	COC(=O)C([O])C(=O)OCCl + [H]	4.867
methoxy	COCOC(=O)C(O)C(=O)OC	COCOC(=O)C([O])C(=O)OC + [H]	4.827
carboxy	COC(=O)C(O)C(=O)OCC(=O)O	COC(=O)C([O])C(=O)OCC(=O)O + [H]	4.881
mercapto	COC(=O)C(O)C(=O)OCS	COC(=O)C([O])C(=O)OCS + [H]	4.845
methylsulfonyl	COC(=O)C(O)C(=O)OCS(C)(=O)=O	COC(=O)C([O])C(=O)OCS(C)(=O)=O + [H]	4.848
acetyl	COC(=O)C(O)C(=O)OCC(C)=O	COC(=O)C([O])C(=O)OCC(C)=O + [H]	4.884
ethyl	CCCOC(=O)C(O)C(=O)OC	CCCOC(=O)C([O])C(=O)OC + [H]	4.835
carbamoyl	COC(=O)C(O)C(=O)OCC(N)=O	COC(=O)C([O])C(=O)OCC(N)=O + [H]	4.801
isopropyl	COC(=O)C(O)C(=O)OCC(C)C	COC(=O)C([O])C(=O)OCC(C)C + [H]	4.830
methyl	CCOC(=O)C(O)C(=O)OC	CCOC(=O)C([O])C(=O)OC + [H]	4.821

substituent	molecule	product	bond dissociation enthalpy (eV)
nitro	COCOC(=O)C(O)[N+](=O)[O-]	[CH2]OC + [O]C(=O)C(O)[N+](=O)[O-]	4.144
carboxy	COCOC(=O)C(O)C(=O)O	[CH2]OC + [O]C(=O)C(O)C(=O)O	4.079
acetamido	COCOC(=O)C(O)NC(C)=O	[CH2]OC + CC(=O)NC(O)C([O])=O	3.978
benzyl	COCOC(=O)C(O)Cc1ccccc1	[CH2]OC + [O]C(=O)C(O)Cc1ccccc1	3.969
cyano	COCOC(=O)C(O)C#N	[CH2]OC + N#CC(O)C([O])=O	4.139
aminomethyl	COCOC(=O)C(O)CN	[CH2]OC + NCC(O)C([O])=O	3.901
acetoxy	COCOC(=O)C(O)OC(C)=O	[CH2]OC + CC(=O)OC(O)C([O])=O	3.950
methoxycarbonyl	COCOC(=O)C(O)C(=O)OC	[CH2]OC + COC(=O)C(O)C([O])=O	3.969
methylsulfonyl	COCOC(=O)C(O)S(C)(=O)=O	[CH2]OC + CS(=O)(=O)C(O)C([O])=O	4.148
isopropyl	COCOC(=O)C(O)C(C)C	[CH2]OC + CC(C)C(O)C([O])=O	4.017
vinyl	C=CC(O)C(=O)OCOC	C=CC(O)C([O])=O + [CH2]OC	4.026
formyl	COCOC(=O)C(O)C=O	[CH2]OC + [O]C(=O)C(O)C=O	4.005
ethyl	CCC(O)C(=O)OCOC	CCC(O)C([O])=O + [CH2]OC	4.013
hydroxymethyl	COCOC(=O)C(O)CO	[CH2]OC + [O]C(=O)C(O)CO	4.040
H	COCOC(=O)CO	[CH2]OC + [O]C(=O)CO	4.025
carbamoyl	COCOC(=O)C(O)C(N)=O	[CH2]OC + NC(=O)C(O)C([O])=O	4.018
acetyl	COCOC(=O)C(O)C(C)=O	[CH2]OC + CC(=O)C(O)C([O])=O	3.961
methyl	COCOC(=O)C(C)O	[CH2]OC + CC(O)C([O])=O	3.993
trifluoromethyl	COCOC(=O)C(O)C(F)(F)F	[CH2]OC + [O]C(=O)C(O)C(F)(F)F	4.101
methylthio	COCOC(=O)C(O)SC	[CH2]OC + CSC(O)C([O])=O	3.762

substituent	molecule	product	bond dissociation enthalpy (eV)
isopropyl	C=CN1CCN(C(C)C)CC1	C=CN1[CH]CN(C(C)C)CC1 + [H]	4.005
aminomethyl	C=CN1CCN(CN)CC1	C=CN1[CH]CN(CN)CC1 + [H]	4.025
formyl	C=CN1CCN(C=O)CC1	C=CN1[CH]CN(C=O)CC1 + [H]	4.026
methylthio	C=CN1CCN(SC)CC1	C=CN1[CH]CN(SC)CC1 + [H]	4.039
acetoxy	C=CN1CCN(OC(C)=O)CC1	C=CN1[CH]CN(OC(C)=O)CC1 + [H]	3.998
mercapto	C=CN1CCN(S)CC1	C=CN1[CH]CN(S)CC1 + [H]	3.998
carboxy	C=CN1CCN(C(=O)O)CC1	C=CN1[CH]CN(C(=O)O)CC1 + [H]	4.006
methoxy	C=CN1CCN(OC)CC1	C=CN1[CH]CN(OC)CC1 + [H]	3.996
methylsulfonyl	C=CN1CCN(S(C)(=O)=O)CC1	C=CN1[CH]CN(S(C)(=O)=O)CC1 + [H]	4.037
methyl	C=CN1CCN(C)CC1	C=CN1[CH]CN(C)CC1 + [H]	4.001
ethynyl	C#CN1CCN(C=C)CC1	C#CN1C[CH]N(C=C)CC1 + [H]	4.036
bromo	C=CN1CCN(Br)CC1	C=CN1[CH]CN(Br)CC1 + [H]	4.010
dimethylamino	C=CN1CCN(N(C)C)CC1	C=CN1[CH]CN(N(C)C)CC1 + [H]	4.010
phenyl	C=CN1CCN(c2ccccc2)CC1	C=CN1[CH]CN(c2ccccc2)CC1 + [H]	3.826
vinyl	C=CN1CCN(C=C)CC1	C=CN1[CH]CN(C=C)CC1 + [H]	4.013
cyclopropyl	C=CN1CCN(C2CC2)CC1	C=CN1[CH]CN(C2CC2)CC1 + [H]	4.001
ethyl	C=CN1CCN(CC)CC1	C=CN1[CH]CN(CC)CC1 + [H]	4.000
hydroxymethyl	C=CN1CCN(CO)CC1	C=CN1[CH]CN(CO)CC1 + [H]	3.731
amino	C=CN1CCN(N)CC1	C=CN1[CH]CN(N)CC1 + [H]	3.987
methoxycarbonyl	C=CN1CCN(C(=O)OC)CC1	C=CN1[CH]CN(C(=O)OC)CC1 + [H]	4.004
fluoro	C=CN1CCN(F)CC1	C=CN1[CH]CN(F)CC1 + [H]	3.997
acetamido	C=CN1CCN(NC(C)=O)CC1	C=CN1[CH]CN(NC(C)=O)CC1 + [H]	4.043
H	C=CN1CCNCC1	C=CN1[CH]CNCC1 + [H]	4.031
carbamoyl	C=CN1CCN(C(N)=O)CC1	C=CN1[CH]CN(C(N)=O)CC1 + [H]	4.004
chloro	C=CN1CCN(Cl)CC1	C=CN1[CH]CN(Cl)CC1 + [H]	3.995
cyano	C=CN1CCN(C#N)CC1	C=CN1[CH]CN(C#N)CC1 + [H]	4.042
acetyl	C=CN1CCN(C(C)=O)CC1	C=CN1[CH]CN(C(C)=O)CC1 + [H]	4.021
nitro	C=CN1CCN([N+](=O)[O-])CC1	C=CN1[CH]CN([N+](=O)[O-])CC1 + [H]	4.036
hydroxy	C=CN1CCN(O)CC1	C=CN1[CH]CN(O)CC1 + [H]	4.023
trifluoromethyl	C=CN1CCN(C(F)(F)F)CC1	C=CN1[CH]CN(C(F)(F)F)CC1 + [H]	4.042
benzyl	C=CN1CCN(Cc2ccccc2)CC1	C=CN1[CH]CN(Cc2ccccc2)CC1 + [H]	4.003
tert-butyl	C=CN1CCN(C(C)(C)C)CC1	C=CN1[CH]CN(C(C)(C)C)CC1 + [H]	3.999